Conformers, calculated (isolated molecules, atoms numbered as in the SMILES, hydrogens last, ±0.4 kJ/mol)

CC(=O)NC[C@](N)(O)c1ccc([N+](=O)[O-])cc1

conformer: shape | ΔE (kJ/mol)
1: C1-C2-N4-C5 172°; C2-N4-C5-C6 80°; N4-C5-C6-N7 50°; C5-C6-N7-H24 -66°; C5-C6-O8-H26 21°; hydrogen bond O8-H···O3 1.82 Å | 0.00
2: C1-C2-N4-C5 173°; C2-N4-C5-C6 77°; N4-C5-C6-N7 48°; C5-C6-N7-H24 -64°; C5-C6-O8-H26 27°; hydrogen bond O8-H···O3 1.81 Å | 0.43
3: C1-C2-N4-C5 -179°; C2-N4-C5-C6 -91°; N4-C5-C6-N7 54°; C5-C6-N7-H24 147°; C5-C6-O8-H26 104°; hydrogen bond N7-H···O3 2.12 Å | 8.88
4: C1-C2-N4-C5 -168°; C2-N4-C5-C6 -90°; N4-C5-C6-N7 80°; C5-C6-N7-H24 -162°; C5-C6-O8-H26 59°; hydrogen bond N7-H···O3 2.10 Å | 12.97

CC(=O)O[C@](N)(O)CC#N

1: C1-C2-O4-C5 177°; C2-O4-C5-N6 170°; O4-C5-N6-H14 55°; O4-C5-O7-H16 -54°; O4-C5-C8-C9 -58°; hydrogen bond O7-H···O3 1.92 Å | 0.00
2: C1-C2-O4-C5 179°; C2-O4-C5-N6 -58°; O4-C5-N6-H14 64°; O4-C5-O7-H16 76°; O4-C5-C8-C9 -178°; hydrogen bond N6-H···O3 2.16 Å | 8.41
3: C1-C2-O4-C5 176°; C2-O4-C5-N6 175°; O4-C5-N6-H14 -58°; O4-C5-O7-H16 -59°; O4-C5-C8-C9 -48°; hydrogen bond O7-H···O3 1.99 Å | 8.90
4: C1-C2-O4-C5 -179°; C2-O4-C5-N6 68°; O4-C5-N6-H14 -67°; O4-C5-O7-H16 67°; O4-C5-C8-C9 -58°; hydrogen bond N6-H···O3 2.28 Å; hydrogen bond O7-H···O3 2.10 Å | 8.95
5: C1-C2-O4-C5 -175°; C2-O4-C5-N6 73°; O4-C5-N6-H14 61°; O4-C5-O7-H16 62°; O4-C5-C8-C9 -172°; hydrogen bond O7-H···O3 1.96 Å | 10.46

CC(=O)O[C@](N)(O)CCc1ccccc1

1: C1-C2-O4-C5 -176°; C2-O4-C5-N6 -61°; O4-C5-N6-H19 -177°; O4-C5-O7-H21 71°; O4-C5-C8-C9 59°; hydrogen bond N6-H···O3 2.14 Å | 0.00
2: C1-C2-O4-C5 -179°; C2-O4-C5-N6 67°; O4-C5-N6-H19 -61°; O4-C5-O7-H21 65°; O4-C5-C8-C9 61°; hydrogen bond O7-H···O3 2.03 Å | 0.14
3: C1-C2-O4-C5 179°; C2-O4-C5-N6 168°; O4-C5-N6-H19 -63°; O4-C5-O7-H21 -59°; O4-C5-C8-C9 -43°; hydrogen bond O7-H···O3 1.95 Å | 0.40
4: C1-C2-O4-C5 179°; C2-O4-C5-N6 173°; O4-C5-N6-H19 -60°; O4-C5-O7-H21 -65°; O4-C5-C8-C9 -47°; hydrogen bond O7-H···O3 2.03 Å | 2.45
5: C1-C2-O4-C5 -179°; C2-O4-C5-N6 -59°; O4-C5-N6-H19 -176°; O4-C5-O7-H21 73°; O4-C5-C8-C9 166°; hydrogen bond N6-H···O3 2.16 Å | 5.54